# Reaction energies (computed, isolated molecules, 298.15 K, ±3 to 5 kJ/mol)

{"reaction": "C#Cc1cc(C)co1 + nitric acid (O[N+](=O)[O-]) = C#Cc1cc(C)c([N+](=O)[O-])o1 + water (O)", "type": "nitration of the aromatic ring with nitric acid", "reaction_enthalpy_kj_per_mol": -107, "gibbs_energy_of_reaction_kj_per_mol": -102}
{"reaction": "C#Cc1cc(C=O)c(CCC(C)c2ncns2)c2c[nH]nc12 + water (O) = C#Cc1cc(C(O)O)c(CCC(C)c2ncns2)c2c[nH]nc12", "type": "hydration of the carbonyl group", "reaction_enthalpy_kj_per_mol": -16, "gibbs_energy_of_reaction_kj_per_mol": 35}
{"reaction": "C#Cc1cc(CC(Br)C2(O)CCNCN2)cc(C(F)F)c1C = C#Cc1cc(CC(Br)=C2CCNCN2)cc(C(F)F)c1C + water (O)", "type": "loss of water", "reaction_enthalpy_kj_per_mol": 56, "gibbs_energy_of_reaction_kj_per_mol": 5}
{"reaction": "C#Cc1cc(CCCc2nccnn2)ccn1 + chlorine (ClCl) = C#Cc1nccc(CCCc2nccnn2)c1Cl + hydrogen chloride (Cl)", "type": "chlorination of the aromatic ring", "reaction_enthalpy_kj_per_mol": -118, "gibbs_energy_of_reaction_kj_per_mol": -114}
{"reaction": "C#Cc1cc(CN)c(O)c(C(N)N(C)c2cccn2C=C)c1 + nitric acid (O[N+](=O)[O-]) = C#Cc1cc(CN)c(O)c(C(N)N(C)c2ccc([N+](=O)[O-])n2C=C)c1 + water (O)", "type": "nitration of the aromatic ring with nitric acid", "reaction_enthalpy_kj_per_mol": -107, "gibbs_energy_of_reaction_kj_per_mol": -97}
{"reaction": "C#Cc1cc(CN)cc(SCc2nc[nH]n2)c1N + chlorine (ClCl) = C#Cc1cc(C(N)Cl)cc(SCc2nc[nH]n2)c1N + hydrogen chloride (Cl)", "type": "chlorination of a saturated carbon", "reaction_enthalpy_kj_per_mol": -143, "gibbs_energy_of_reaction_kj_per_mol": -138}
{"reaction": "C#Cc1cc(Cl)c2c(c1C(F)(F)F)COCC2C + hydrogen ([H][H]) = C=Cc1cc(Cl)c2c(c1C(F)(F)F)COCC2C", "type": "hydrogenation of the C#C bond to C=C", "reaction_enthalpy_kj_per_mol": -174, "gibbs_energy_of_reaction_kj_per_mol": -136}
{"reaction": "C#Cc1cc(Cl)cnn1 + methane (C) = acetylene (C#C) + Cc1cc(Cl)cnn1", "type": "exchange of groups with methane", "reaction_enthalpy_kj_per_mol": 13, "gibbs_energy_of_reaction_kj_per_mol": 10}
{"reaction": "C#Cc1cc(F)c(CC)c(C(=O)N(C)C=C)c1C(=C)S(N)(=O)=O + water (O) = C#Cc1cc(F)c(CC)c(C(=O)N(C)CCO)c1C(=C)S(N)(=O)=O", "type": "addition of water to the C=C bond", "reaction_enthalpy_kj_per_mol": -26, "gibbs_energy_of_reaction_kj_per_mol": 21}
{"reaction": "C#Cc1cc(NN)ns1 + nitric acid (O[N+](=O)[O-]) = C#Cc1snc(NN)c1[N+](=O)[O-] + water (O)", "type": "nitration of the aromatic ring with nitric acid", "reaction_enthalpy_kj_per_mol": -110, "gibbs_energy_of_reaction_kj_per_mol": -104}